# Calculated reaction enthalpies from bond strengths (isolated molecules, 298.15 K, bond dissociation enthalpies in kJ/mol, ±2 kJ/mol)

C=CCn1ccc(=O)cc1 + Br → C=CBr + Cn1ccc(=O)cc1: ΔH 34.3 kJ/mol
  broken: C-C in C=CCn1ccc(=O)cc1 392.8, Br-H in Br 364.7
  formed: C-Br in C=CBr 333.9, C-H in Cn1ccc(=O)cc1 389.3